Calculated proton affinities (isolated molecules, 298.15 K, from a machine-learned potential, ±0.5 kcal/mol)

CC(C)n1nnnc1S

| ion formed | atom | proton affinity (kcal/mol) |
| --- | --- | --- |
| CC(C)n1nn[nH+]c1S | N | 213.1 |
| CC(C)n1n[nH+]nc1S | N | 212.7 |
| CC(C)n1[nH+]nnc1S | N | 199.7 |
| CC(C)n1nnnc1[SH2+] | S | 167.1 |

CC(C=NO)OC1CC1

| ion formed | atom | proton affinity (kcal/mol) |
| --- | --- | --- |
| CC(C=[NH+]O)OC1CC1 | N | 209.4 |
| CC(C=NO)[OH+]C1CC1 | O | 202.1 |

CC(CF)c1nnns1

| ion formed | atom | proton affinity (kcal/mol) |
| --- | --- | --- |
| CC(CF)c1[nH+]nns1 | N | 205.6 |
| CC(CF)c1n[nH+]ns1 | N | 203.9 |
| CC(CF)c1nn[nH+]s1 | N | 197.2 |